Geometry, computed (isolated molecules, Å, at the energy minimum)

24
C7H13BO2S
H -0.73 -0.58 2.52
S -1.10 1.58 0.24
C -0.49 -0.79 1.48
H 2.82 0.93 -2.99
B 1.54 0.79 -1.55
H -1.82 1.62 2.54
H 0.88 0.83 1.30
H -1.36 -2.91 -0.85
H 0.61 2.40 -1.00
C -1.36 2.33 1.86
H -1.04 -0.64 -1.57
O 1.34 2.13 -1.58
C 0.83 -0.25 -0.57
H 0.32 -1.52 -2.25
H 1.65 -0.88 -0.20
C -0.76 -2.00 0.98
C 0.15 0.30 0.68
H -1.20 -2.75 1.62
C -0.49 -2.39 -0.44
O 2.45 0.25 -2.42
H 0.33 -3.11 -0.46
H -2.02 3.17 1.72
H -0.41 2.68 2.27
C -0.13 -1.19 -1.32

Structure: CS[C@H]1C=CCC[C@H]1B(O)O

51
C17H27N3O3S
H 1.68 -0.21 -2.65
H -1.34 1.96 -4.83
O -3.02 -2.09 5.06
H -2.43 0.84 1.42
C -1.04 0.31 -2.71
N -3.24 -0.53 -2.27
C -3.00 -0.28 -0.98
H 1.07 1.00 2.63
H 2.80 2.17 1.36
H -4.15 -2.18 2.88
H -0.00 -0.10 -4.49
H 0.69 -2.07 1.66
C 3.88 0.03 0.14
H -2.61 -1.81 5.89
C 0.35 -1.24 1.04
N -0.83 0.55 -1.42
H 2.45 -1.36 -0.69
H 0.11 -1.66 0.06
C 1.89 0.42 2.21
H -3.36 -0.87 -4.49
C 0.01 0.67 -3.72
H 4.63 0.00 2.03
C -0.92 -0.67 1.67
H 1.45 1.50 -2.33
C 2.71 -0.93 0.28
H 0.37 2.26 -5.15
C -3.39 -1.40 2.83
N 4.25 0.69 1.39
H -0.35 2.80 -3.63
H -3.81 -0.50 2.38
H 2.15 -0.36 2.94
H -0.82 1.35 0.98
O -2.47 -0.49 -4.42
C 3.10 1.34 2.01
C 1.40 0.74 -3.11
O -2.35 -0.03 4.50
H 4.76 -0.48 -0.26
C -2.27 -0.24 -3.11
H 3.61 0.82 -0.58
H -3.80 -0.51 -0.28
H 3.01 -1.77 0.93
C -2.87 -1.07 4.20
H -0.72 -0.35 2.69
H 2.14 0.98 -3.87
H 3.41 1.77 2.96
S -2.07 -2.08 1.80
C -1.52 0.52 0.91
H 1.17 0.54 0.19
C -1.80 0.26 -0.54
C 1.49 -0.24 0.89
C -0.36 2.00 -4.38

Structure: CC(C)c1nc(C[C@H](CC2CCNCC2)SCC(=O)O)cnc1O